**Computed electron affinities of radicals (gas phase, 298.15 K, ±2 kJ/mol)**

radical	anion	electron affinity (kJ/mol)
COC[CH]C(=O)ON=COC(F)(F)F	COC[CH-]C(=O)ON=COC(F)(F)F	227